Computed enthalpies of isomers (isolated molecules, 298.15 K)

C15H23F2N3O3S (±1.4 kJ/mol)

isomer: ΔH relative to the lowest isomer listed (kJ/mol)
- CS(=O)(=O)[C@@H](O[C@@H]1CCC[C@@H]2CCCC[C@H]21)C(F)(F)c1nnc[nH]1: 0.0
- CS(=O)(=O)[C@@H](O[C@@H]1CCC[C@@H]2CCCC[C@@H]21)C(F)(F)c1nnc[nH]1: 12.3
- CS(=O)(=O)[C@@H](O[C@@H]1CCC[C@H]2CCCC[C@@H]21)C(F)(F)c1nnc[nH]1: 28.1
- CS(=O)(=O)[C@@H](O[C@H]1CCC[C@@H]2CCCC[C@@H]21)C(F)(F)c1nnc[nH]1: 33.6

C10H20O2 (±2 kJ/mol)

- CC(=O)OCCCCC(C)(C)C: 0.0
- CC(=O)OCCCCCC(C)C: 9.0
- COC(=O)CCCCC(C)(C)C: 10.6
- CC(C)(C)C[C@@H](CC=O)CCO: 84.6
- COCC[C@@H](CC=O)C(C)(C)C: 122.2

C3H6N2O2S2 (±1.7 kJ/mol)

- N#CCNS(=O)(=O)CS: 0.0
- N#CCS(=O)(=O)NCS: 1.9

C11H15NOS (±1 kJ/mol)

- CC(=O)CCN(C)/C=C/c1cccs1: 0.0
- CC(=O)CCN(C)/C=C\c1cccs1: 13.0

C18H19N3O2 (±1.4 kJ/mol)

- C=C[C@@H]1NCC[C@@H]1NC(=O)c1ccc2cc(C(N)=O)ccc2c1: 0.0
- C=C[C@@H]1NCC[C@H]1NC(=O)c1ccc2cc(C(N)=O)ccc2c1: 3.6

C9H14O3 (±0.9 kJ/mol)

- C=C/C=C(\COC)C(=O)CCO: 0.0
- C=C/C=C(/COC)C(=O)CCO: 5.6